Acidities (computed, isolated molecules, 298.15 K, ±0.02 eV):

COC(C)(NC(C)=O)OC:

ion formed: atom, deprotonation enthalpy (eV)
COC(C)([N-]C(C)=O)OC: N, 15.336
[CH2-]C(=O)NC(C)(OC)OC: C, 16.151

Nc1nccc(C2CC2)n1:

[NH-]c1nccc(C2CC2)n1: N, 15.704

C=CCNC(=O)OC[N+](=O)[O-]:

C=CC[N-]C(=O)OC[N+](=O)[O-]: N, 15.001
C=CCNC(=O)O[CH-][N+](=O)[O-]: C, 15.293